Calculated bonds broken and formed (gas phase, 298.15 K, bond dissociation enthalpies in kcal/mol, from a machine-learned potential, ±0.5 kcal/mol)

CC=Cc1cccc(C)c1 + O → Cc1cccc(C=CCO)c1 + [H][H]; broken C-H in CC=Cc1cccc(C)c1 82.7, O-H in O 118.6; formed C-O in Cc1cccc(C=CCO)c1 75.0, H-H in [H][H] 104.1; ΔH 201.3 - 179.1 = 22.2 kcal/mol